# Computed vibrations (gas phase, harmonic)

## C/C=C/N(C)CCl, C5H10ClN

Harmonic vibrations (cm^-1): 67, 116, 164, 194, 203, 257, 276, 371, 449, 478, 560, 623, 797, 876, 950, 956, 992, 1064, 1106, 1131, 1152, 1194, 1277, 1306, 1339, 1386, 1406, 1426, 1458, 1489, 1494, 1502, 1508, 1525, 1726, 3015, 3031, 3091, 3101, 3113, 3115, 3140, 3164, 3181, 3190
Zero-point energy: 3.965 eV
Entropy at 298.15 K (vibrations below 60 cm^-1 counted as 60): 381.7 J/(mol K)
Rotational constants (GHz): 3.568, 1.111, 0.968

## C/C=C\N(C)CCl, C5H10ClN

Harmonic vibrations (cm^-1): 53, 114, 161, 173, 185, 273, 305, 399, 450, 490, 612, 679, 726, 857, 951, 960, 979, 1051, 1094, 1114, 1146, 1172, 1278, 1307, 1336, 1406, 1418, 1452, 1475, 1494, 1500, 1512, 1522, 1526, 1712, 3023, 3028, 3099, 3102, 3126, 3128, 3141, 3168, 3190, 3216
Zero-point energy: 3.974 eV
Entropy at 298.15 K (vibrations below 60 cm^-1 counted as 60): 381.1 J/(mol K)
Rotational constants (GHz): 2.416, 1.852, 1.186